Reaction thermochemistry (calculated, isolated molecules, 298.15 K, ±3 kJ/mol)

| reaction | type | reaction enthalpy (kJ/mol) | ΔG (kJ/mol) | log10 K |
| --- | --- | --- | --- | --- |
| COC(O)CC(=O)O + CN ⇌ CNC(=O)CC(O)OC + O | condensation of the acid with methylamine | -35 | -32 | 5.5 |
| COC(O)CC(=O)O ⇌ COC(C)O + O=C=O | loss of carbon dioxide | -25 | -71 | 12.4 |
| COC(O)CC(=O)O ⇌ COC(=O)CC(=O)O + [H][H] | loss of hydrogen from the alcohol | 23 | -15 | 2.6 |
| COC(O)CC(=O)O + C ⇌ CCC(=O)O + COCO | exchange of groups with methane | 37 | 24 | -4.3 |
| COC(O)CC(=O)O + ClCl ⇌ COC(O)C(Cl)C(=O)O + Cl | chlorination of a saturated carbon | -99 | -97 | 17.0 |
| COC(O)CC(=O)O + C ⇌ CC(=O)O + COC(C)O | exchange of groups with methane | 13 | 1 | -0.1 |
| COC(O)CC(=O)O + CO ⇌ COC(=O)CC(O)OC + O | esterification with methanol | -22 | -16 | 2.9 |
| COC(O)CC(=O)O + ClCl ⇌ O=C(O)CC(O)OCCl + Cl | chlorination of a saturated carbon | -135 | -131 | 23.0 |
| COC(O)CC(F)(F)F ⇌ COC(=O)CC(F)(F)F + [H][H] | loss of hydrogen from the alcohol | 15 | -21 | 3.7 |
| COC(O)CC(F)(F)F + ClCl ⇌ COC(O)C(Cl)C(F)(F)F + Cl | chlorination of a saturated carbon | -103 | -99 | 17.3 |
| COC(O)CC(F)(F)F ⇌ COC=CC(F)(F)F + O | loss of water | 60 | 14 | -2.5 |
| COC(O)CC(F)(F)F + C ⇌ CCC(O)OC + FC(F)F | exchange of groups with methane | 30 | 23 | -4.0 |
| COC(O)CC(F)(F)F + ClCl ⇌ COC(O)(Cl)CC(F)(F)F + Cl | chlorination of a saturated carbon | -130 | -125 | 21.9 |
| COC(O)CC(F)(F)F + C ⇌ CCC(F)(F)F + COCO | exchange of groups with methane | 20 | 11 | -1.9 |
| COC(O)CC(N)=O + O ⇌ COC(O)CC(=O)O + N | hydrolysis of the C(=O)-N bond | 9 | 9 | -1.6 |
| COC(O)CC(N)=O + ClCl ⇌ COC(O)(Cl)CC(N)=O + Cl | chlorination of a saturated carbon | -148 | -144 | 25.2 |
| COC(O)CC(N)=O ⇌ COC(=O)CC(N)=O + [H][H] | loss of hydrogen from the alcohol | 17 | -22 | 3.8 |
| COC(O)CC(N)=O + C ⇌ CCC(N)=O + COCO | exchange of groups with methane | 46 | 30 | -5.3 |
| COC(O)CC(N)=O ⇌ COC=CC(N)=O + O | loss of water | 63 | 14 | -2.4 |
| COC(O)CC(N)=O + C ⇌ CCC(O)OC + NC=O | exchange of groups with methane | 47 | 34 | -6.0 |
| COC(O)CC(N)=O + ClCl ⇌ COC(O)C(Cl)C(N)=O + Cl | chlorination of a saturated carbon | -116 | -113 | 19.8 |
| COC(O)CCC(=O)O + ClCl ⇌ COC(O)CC(Cl)C(=O)O + Cl | chlorination of a saturated carbon | -99 | -100 | 17.5 |
| COC(O)CCC(=O)O ⇌ COC=CCC(=O)O + O | loss of water | 74 | 23 | -4.1 |
| COC(O)CCC(=O)O ⇌ COC(=O)CCC(=O)O + [H][H] | loss of hydrogen from the alcohol | 11 | -29 | 5.1 |
| COC(O)CCC(=O)O ⇌ CCC(O)OC + O=C=O | loss of carbon dioxide | -20 | -68 | 11.9 |
| COC(O)CCC(=O)O + ClCl ⇌ O=C(O)CCC(O)OCCl + Cl | chlorination of a saturated carbon | -136 | -132 | 23.2 |
| COC(O)CCC(=O)O + C ⇌ CCC(=O)O + COC(C)O | exchange of groups with methane | 17 | 4 | -0.6 |
| COC(O)CCC(=O)O + CO ⇌ COC(=O)CCC(O)OC + O | esterification with methanol | -21 | -16 | 2.8 |
| COC(O)CCC(=O)O + CN ⇌ CNC(=O)CCC(O)OC + O | condensation of the acid with methylamine | -27 | -26 | 4.5 |